## Dissociation curves (computed, gas phase, molecules kept rigid in the shapes that they have in contact, zero with the same shapes far apart, machine-learned potential, ±0.1 kcal/mol)

### C#CC/C=C/C and formaldehyde (C=O), C···C

{"distance_angstrom": 2.81, "interaction_energy_kcal_per_mol": -1.8}
{"distance_angstrom": 3.01, "interaction_energy_kcal_per_mol": -3.3}
{"distance_angstrom": 3.21, "interaction_energy_kcal_per_mol": -3.6}
{"distance_angstrom": 3.41, "interaction_energy_kcal_per_mol": -3.4}
{"distance_angstrom": 3.61, "interaction_energy_kcal_per_mol": -3.0}
{"distance_angstrom": 3.91, "interaction_energy_kcal_per_mol": -2.3}
{"distance_angstrom": 4.21, "interaction_energy_kcal_per_mol": -1.7}
{"distance_angstrom": 4.71, "interaction_energy_kcal_per_mol": -1.0}
{"distance_angstrom": 5.21, "interaction_energy_kcal_per_mol": -0.6}
{"distance_angstrom": 6.21, "interaction_energy_kcal_per_mol": -0.3}
{"distance_angstrom": 7.21, "interaction_energy_kcal_per_mol": -0.1}
{"distance_angstrom": 9.21, "interaction_energy_kcal_per_mol": 0.0}

### ketene (C=C=O) and ethylene (C=C), C···C

{"distance_angstrom": 2.98, "interaction_energy_kcal_per_mol": -1.0}
{"distance_angstrom": 3.18, "interaction_energy_kcal_per_mol": -1.9}
{"distance_angstrom": 3.38, "interaction_energy_kcal_per_mol": -2.1}
{"distance_angstrom": 3.58, "interaction_energy_kcal_per_mol": -2.0}
{"distance_angstrom": 3.78, "interaction_energy_kcal_per_mol": -1.7}
{"distance_angstrom": 4.08, "interaction_energy_kcal_per_mol": -1.3}
{"distance_angstrom": 4.38, "interaction_energy_kcal_per_mol": -1.0}
{"distance_angstrom": 4.88, "interaction_energy_kcal_per_mol": -0.6}
{"distance_angstrom": 5.38, "interaction_energy_kcal_per_mol": -0.4}
{"distance_angstrom": 6.38, "interaction_energy_kcal_per_mol": -0.1}
{"distance_angstrom": 7.38, "interaction_energy_kcal_per_mol": -0.1}
{"distance_angstrom": 9.38, "interaction_energy_kcal_per_mol": 0.0}

### O/N=C(/Br)CS and formaldehyde (C=O), H···O

{"distance_angstrom": 1.43, "interaction_energy_kcal_per_mol": -1.8}
{"distance_angstrom": 1.63, "interaction_energy_kcal_per_mol": -7.8}
{"distance_angstrom": 1.83, "interaction_energy_kcal_per_mol": -9.0}
{"distance_angstrom": 2.03, "interaction_energy_kcal_per_mol": -8.4}
{"distance_angstrom": 2.23, "interaction_energy_kcal_per_mol": -7.2}
{"distance_angstrom": 2.53, "interaction_energy_kcal_per_mol": -5.3}
{"distance_angstrom": 2.83, "interaction_energy_kcal_per_mol": -3.8}
{"distance_angstrom": 3.33, "interaction_energy_kcal_per_mol": -2.3}
{"distance_angstrom": 3.83, "interaction_energy_kcal_per_mol": -1.5}
{"distance_angstrom": 4.83, "interaction_energy_kcal_per_mol": -0.7}
{"distance_angstrom": 5.83, "interaction_energy_kcal_per_mol": -0.3}
{"distance_angstrom": 7.83, "interaction_energy_kcal_per_mol": -0.1}

### O=CCOC=O and acetaldehyde (CC=O), C···O

{"distance_angstrom": 2.66, "interaction_energy_kcal_per_mol": -2.7}
{"distance_angstrom": 2.86, "interaction_energy_kcal_per_mol": -5.3}
{"distance_angstrom": 3.06, "interaction_energy_kcal_per_mol": -5.8}
{"distance_angstrom": 3.26, "interaction_energy_kcal_per_mol": -5.5}
{"distance_angstrom": 3.46, "interaction_energy_kcal_per_mol": -4.9}
{"distance_angstrom": 3.76, "interaction_energy_kcal_per_mol": -3.8}
{"distance_angstrom": 4.06, "interaction_energy_kcal_per_mol": -3.0}
{"distance_angstrom": 4.56, "interaction_energy_kcal_per_mol": -2.0}
{"distance_angstrom": 5.06, "interaction_energy_kcal_per_mol": -1.3}
{"distance_angstrom": 6.06, "interaction_energy_kcal_per_mol": -0.7}
{"distance_angstrom": 7.06, "interaction_energy_kcal_per_mol": -0.4}
{"distance_angstrom": 9.06, "interaction_energy_kcal_per_mol": -0.2}

### NCCC(N)=S and bromomethane (CBr), H···Br

{"distance_angstrom": 2.60, "interaction_energy_kcal_per_mol": -3.4}
{"distance_angstrom": 2.80, "interaction_energy_kcal_per_mol": -5.0}
{"distance_angstrom": 3.00, "interaction_energy_kcal_per_mol": -5.4}
{"distance_angstrom": 3.20, "interaction_energy_kcal_per_mol": -5.2}
{"distance_angstrom": 3.40, "interaction_energy_kcal_per_mol": -4.7}
{"distance_angstrom": 3.70, "interaction_energy_kcal_per_mol": -3.8}
{"distance_angstrom": 4.00, "interaction_energy_kcal_per_mol": -3.0}
{"distance_angstrom": 4.50, "interaction_energy_kcal_per_mol": -2.0}
{"distance_angstrom": 5.00, "interaction_energy_kcal_per_mol": -1.4}
{"distance_angstrom": 6.00, "interaction_energy_kcal_per_mol": -0.7}
{"distance_angstrom": 7.00, "interaction_energy_kcal_per_mol": -0.4}
{"distance_angstrom": 9.00, "interaction_energy_kcal_per_mol": -0.2}

### C/C(CCl)=N/O and bromomethane (CBr), H···Br

{"distance_angstrom": 2.11, "interaction_energy_kcal_per_mol": -1.6}
{"distance_angstrom": 2.31, "interaction_energy_kcal_per_mol": -4.6}
{"distance_angstrom": 2.51, "interaction_energy_kcal_per_mol": -5.2}
{"distance_angstrom": 2.71, "interaction_energy_kcal_per_mol": -4.9}
{"distance_angstrom": 2.91, "interaction_energy_kcal_per_mol": -4.2}
{"distance_angstrom": 3.21, "interaction_energy_kcal_per_mol": -3.1}
{"distance_angstrom": 3.51, "interaction_energy_kcal_per_mol": -2.2}
{"distance_angstrom": 4.01, "interaction_energy_kcal_per_mol": -1.3}
{"distance_angstrom": 4.51, "interaction_energy_kcal_per_mol": -0.8}
{"distance_angstrom": 5.51, "interaction_energy_kcal_per_mol": -0.3}
{"distance_angstrom": 6.51, "interaction_energy_kcal_per_mol": -0.1}
{"distance_angstrom": 8.51, "interaction_energy_kcal_per_mol": 0.0}